Enthalpies of isomers, calculated (gas phase, 298.15 K)

C15H17NO3 (±0.8 kcal/mol):

| isomer | relative enthalpy (kcal/mol) |
| --- | --- |
| C/C=C(\Oc1cccc(O)c1C#N)C1CCOCC1 | 0.0 |
| O=C(Nc1ccccc1)[C@@]12CC[C@@]13COCO[C@H]3C2 | 6.1 |

C6H10N2O2 (±0.5 kcal/mol):

| isomer | relative enthalpy (kcal/mol) |
| --- | --- |
| CC(=O)N/C=C\CC(N)=O | 0.0 |
| N#CCC[C@@H](N)CC(=O)O | 6.3 |
| CC[C@@H]1C(=O)N[C@H]1C(N)=O | 7.1 |
| O=[N+]([O-])C/C=N/CC1CC1 | 113.9 |

C13H22S2 (±0.2 kcal/mol):

| isomer | relative enthalpy (kcal/mol) |
| --- | --- |
| C1CC[C@@H]2[C@H](C1)CCC[C@@H]1SCSC[C@@H]21 | 0.0 |
| C1CC[C@@H]2[C@@H](C1)CCC[C@H]1SCSC[C@H]21 | 0.8 |
| C1CC[C@@H]2[C@H](C1)CCC[C@@H]1SCSC[C@H]21 | 2.1 |
| C1CC[C@@H]2[C@@H](C1)CCC[C@@H]1SCSC[C@H]21 | 2.2 |

C8H11NO2 (±0.2 kcal/mol):

| isomer | relative enthalpy (kcal/mol) |
| --- | --- |
| CC#C/C=C\N(C)CC(=O)O | 0.0 |
| CC#C/C=C/N(C)CC(=O)O | 0.3 |

C7H14OS (±0.19 kcal/mol):

| isomer | relative enthalpy (kcal/mol) |
| --- | --- |
| CCS[C@@H]1CCC[C@@H]1O | 0.0 |
| CCS[C@@H]1CCC[C@H]1O | 1.8 |

C13H16N4O5S (±0.3 kcal/mol):

| isomer | relative enthalpy (kcal/mol) |
| --- | --- |
| COC(=O)[C@@H]1CCC[C@@H](S(=O)(=O)Nc2ncc3oncc3n2)C1 | 0.0 |
| COC(=O)[C@@H]1CCC[C@H](S(=O)(=O)Nc2ncc3oncc3n2)C1 | 0.8 |

C9H10N2O2 (±0.2 kcal/mol):

| isomer | relative enthalpy (kcal/mol) |
| --- | --- |
| CC(=O)[C@@]1(CO)C[C@@H](C#N)[C@@H]1C#N | 0.0 |
| CC(=O)[C@@]1(CO)C[C@H](C#N)[C@@H]1C#N | 1.4 |
| CC(=O)[C@@]1(CO)C[C@H](C#N)[C@H]1C#N | 1.8 |
| CC(=O)[C@@]1(CO)C[C@@H](C#N)[C@H]1C#N | 3.0 |

C8H15NO2 (±0.2 kcal/mol):

| isomer | relative enthalpy (kcal/mol) |
| --- | --- |
| N[C@@H]1[C@H]2CC[C@@H](CCO)O[C@@H]12 | 0.0 |
| N[C@@H]1[C@@H]2CC[C@H](CCO)O[C@H]12 | 2.2 |
| N[C@@H]1[C@H]2CC[C@H](CCO)O[C@@H]12 | 2.3 |
| N[C@@H]1[C@H]2CC[C@@H](CCO)O[C@H]12 | 34.3 |